**Bonds broken and formed, calculated (gas phase, 298.15 K, bond dissociation enthalpies in kJ/mol, ±2 kJ/mol)**

CS(=O)(=O)CCc1ccncc1 + chloromethane (CCl) -> dimethyl sulfone (CS(C)(=O)=O) + ClCCc1ccncc1; broken S-C in CS(=O)(=O)CCc1ccncc1 305, C-Cl in chloromethane (CCl) 350; formed S-C in dimethyl sulfone (CS(C)(=O)=O) 302, C-Cl in ClCCc1ccncc1 356; ΔH 655 - 658 = -3 kJ/mol

COC(=O)C(C)CCC=O + ammonia (N) -> COC(=O)C(C)CCN + formaldehyde (C=O); broken C-C in COC(=O)C(C)CCC=O 351, N-H in ammonia (N) 449; formed C-N in COC(=O)C(C)CCN 362, C-H in formaldehyde (C=O) 368; ΔH 800 - 730 = 70 kJ/mol

C#CN1CCC(C=O)CC1 + chlorine (ClCl) -> hydrogen chloride (Cl) + C#CN1CCC(Cl)(C=O)CC1; broken H-C in C#CN1CCC(C=O)CC1 363, Cl-Cl in chlorine (ClCl) 242; formed H-Cl in hydrogen chloride (Cl) 431, C-Cl in C#CN1CCC(Cl)(C=O)CC1 303; ΔH 605 - 734 = -129 kJ/mol